## Conformers (calculated, gas phase, atoms numbered as in the SMILES, hydrogens last, from a machine-learned potential, ±0.1 kcal/mol)

### C#C[C@@H]1CC[C@H](CNC(=O)Oc2cccc3ncsc23)C[C@@H]1F

conformer,shape,relative energy (kcal/mol)
1,C5-C6-C7-N8 177°; C6-C7-N8-C9 98°; C7-N8-C9-O10 2°; N8-C9-O11-C12 -180°; C9-O11-C12-C13 -112°; C2 on C3 axial; C7 on C6 equatorial; F23 on C22 equatorial,0.00
2,C5-C6-C7-N8 -175°; C6-C7-N8-C9 -74°; C7-N8-C9-O10 -7°; N8-C9-O11-C12 176°; C9-O11-C12-C13 107°; C2 on C3 equatorial; C7 on C6 axial; F23 on C22 axial,0.24
3,C5-C6-C7-N8 -170°; C6-C7-N8-C9 -72°; C7-N8-C9-O10 -8°; N8-C9-O11-C12 178°; C9-O11-C12-C13 84°; C2 on C3 equatorial; C7 on C6 axial; F23 on C22 axial,0.47
4,C5-C6-C7-N8 176°; C6-C7-N8-C9 94°; C7-N8-C9-O10 -174°; N8-C9-O11-C12 -178°; C9-O11-C12-C13 46°; C2 on C3 axial; C7 on C6 equatorial; F23 on C22 equatorial,1.19

### C=C[C@@H](Cl)CC[S@@](C)=O

conformer,shape,relative energy (kcal/mol)
1,C1-C2-C3-Cl4 121°; C2-C3-C5-C6 -180°; C3-C5-C6-S7 -63°; C5-C6-S7-C8 -172°,0.00
2,C1-C2-C3-Cl4 128°; C2-C3-C5-C6 64°; C3-C5-C6-S7 71°; C5-C6-S7-C8 180°,0.16
3,C1-C2-C3-Cl4 -4°; C2-C3-C5-C6 175°; C3-C5-C6-S7 -65°; C5-C6-S7-C8 -170°,0.52
4,C1-C2-C3-Cl4 0°; C2-C3-C5-C6 -63°; C3-C5-C6-S7 171°; C5-C6-S7-C8 -174°,0.74

### C=C[C@@H](Cl)CC[S@](C)=O

conformer,shape,relative energy (kcal/mol)
1,C1-C2-C3-Cl4 121°; C2-C3-C5-C6 175°; C3-C5-C6-S7 -81°; C5-C6-S7-C8 171°,0.00
2,C1-C2-C3-Cl4 119°; C2-C3-C5-C6 180°; C3-C5-C6-S7 -173°; C5-C6-S7-C8 176°,0.02
3,C1-C2-C3-Cl4 120°; C2-C3-C5-C6 59°; C3-C5-C6-S7 63°; C5-C6-S7-C8 172°,0.51
4,C1-C2-C3-Cl4 -125°; C2-C3-C5-C6 178°; C3-C5-C6-S7 -173°; C5-C6-S7-C8 175°,0.62
5,C1-C2-C3-Cl4 121°; C2-C3-C5-C6 -179°; C3-C5-C6-S7 -67°; C5-C6-S7-C8 100°,0.71

### NNC[C@@H]1CCCCS[C@@H]1S

conformer,shape,relative energy (kcal/mol)
1,H12-N1-N2-C3 -159°; N1-N2-C3-C4 68°; N2-C3-C4-C5 175°; S9-C10-S11-H27 152°,0.00
2,H12-N1-N2-C3 -159°; N1-N2-C3-C4 170°; N2-C3-C4-C5 -180°; S9-C10-S11-H27 -65°,0.94
3,H12-N1-N2-C3 -83°; N1-N2-C3-C4 178°; N2-C3-C4-C5 -172°; S9-C10-S11-H27 54°,1.68
4,H12-N1-N2-C3 85°; N1-N2-C3-C4 175°; N2-C3-C4-C5 -173°; S9-C10-S11-H27 55°,1.93
5,H12-N1-N2-C3 84°; N1-N2-C3-C4 177°; N2-C3-C4-C5 -65°; S9-C10-S11-H27 50°,3.28

### NNC[C@@H]1CCCCS[C@H]1S

conformer,shape,relative energy (kcal/mol)
1,H12-N1-N2-C3 32°; N1-N2-C3-C4 177°; N2-C3-C4-C5 64°; S9-C10-S11-H27 -48°,0.00
2,H12-N1-N2-C3 -32°; N1-N2-C3-C4 -178°; N2-C3-C4-C5 61°; S9-C10-S11-H27 -44°,0.77
3,H12-N1-N2-C3 -31°; N1-N2-C3-C4 -178°; N2-C3-C4-C5 70°; S9-C10-S11-H27 74°,1.45
4,H12-N1-N2-C3 -83°; N1-N2-C3-C4 179°; N2-C3-C4-C5 -157°; S9-C10-S11-H27 167°,1.68
5,H12-N1-N2-C3 85°; N1-N2-C3-C4 175°; N2-C3-C4-C5 174°; S9-C10-S11-H27 43°,1.71

### C#C[C@@H]1CC[C@@H](C[C@@H](C#C)NC(C)=O)C1

conformer,shape,relative energy (kcal/mol)
1,C5-C6-C7-C8 -67°; C6-C7-C8-C9 175°; C7-C8-N11-C12 105°; C8-N11-C12-C13 178°,0.00
2,C5-C6-C7-C8 178°; C6-C7-C8-C9 64°; C7-C8-N11-C12 80°; C8-N11-C12-C13 -179°,0.38
3,C5-C6-C7-C8 -162°; C6-C7-C8-C9 177°; C7-C8-N11-C12 100°; C8-N11-C12-C13 179°,0.82
4,C5-C6-C7-C8 -79°; C6-C7-C8-C9 -64°; C7-C8-N11-C12 75°; C8-N11-C12-C13 -177°,0.95
5,C5-C6-C7-C8 -71°; C6-C7-C8-C9 176°; C7-C8-N11-C12 102°; C8-N11-C12-C13 178°,1.15